Conformers of NC(=O)c1ccc(S)o1, calculated (isolated molecules, atoms numbered as in the SMILES, hydrogens last, ±0.4 kJ/mol):

conformer: shape | relative energy (kJ/mol)
1: H10-N1-C2-O3 -1°; N1-C2-C4-C5 180°; C6-C7-S8-H14 1° | 0.00
2: H10-N1-C2-O3 0°; N1-C2-C4-C5 180°; C6-C7-S8-H14 180° | 0.57
3: H10-N1-C2-O3 178°; N1-C2-C4-C5 0°; C6-C7-S8-H14 -179° | 12.44
4: H10-N1-C2-O3 158°; N1-C2-C4-C5 -10°; C6-C7-S8-H14 2° | 14.27